# Isomers (calculated, gas phase, 298.15 K)

## C6H12N2O3 (±2 kJ/mol)

{"isomer": "CO/C(CCO)=N/CC(N)=O", "enthalpy_above_the_lowest_of_these_kj_per_mol": 0}
{"isomer": "CC(C)CNC(=O)C[N+](=O)[O-]", "enthalpy_above_the_lowest_of_these_kj_per_mol": 196}

## C9H14O2 (±0.9 kJ/mol)

{"isomer": "C=C(C)/C=C/OCC(=C)CO", "enthalpy_above_the_lowest_of_these_kj_per_mol": 0}
{"isomer": "C=C(C)/C=C\\OCC(=C)CO", "enthalpy_above_the_lowest_of_these_kj_per_mol": 10}